Conformers, computed (gas phase, atoms numbered as in the SMILES, hydrogens last, from a machine-learned potential, ±0.4 kJ/mol)

C=C[C@@H]1CCc2[nH]cnc2C[C@H]1C=C:

| conformer | shape | energy above the lowest (kJ/mol) |
| --- | --- | --- |
| 1 | C1-C2-C3-C4 -115°; C11-C12-C13-C14 -2° | 0.00 |
| 2 | C1-C2-C3-C4 -108°; C11-C12-C13-C14 -108° | 1.61 |
| 3 | C1-C2-C3-C4 -117°; C11-C12-C13-C14 -132° | 1.84 |
| 4 | C1-C2-C3-C4 -4°; C11-C12-C13-C14 -120° | 3.30 |
| 5 | C1-C2-C3-C4 -115°; C11-C12-C13-C14 -120° | 3.76 |

CN(C[N+](=O)[O-])C(=O)Cc1ccc(F)cc1:

| conformer | shape | energy above the lowest (kJ/mol) |
| --- | --- | --- |
| 1 | C1-N2-C3-N4 80°; N2-C3-N4-O5 1°; C1-N2-C7-O8 -167°; N2-C7-C9-C10 -73°; C7-C9-C10-C11 142° | 0.00 |
| 2 | C1-N2-C3-N4 77°; N2-C3-N4-O5 4°; C1-N2-C7-O8 -171°; N2-C7-C9-C10 75°; C7-C9-C10-C11 48° | 1.36 |
| 3 | C1-N2-C3-N4 75°; N2-C3-N4-O5 -179°; C1-N2-C7-O8 4°; N2-C7-C9-C10 80°; C7-C9-C10-C11 54° | 2.90 |
| 4 | C1-N2-C3-N4 78°; N2-C3-N4-O5 0°; C1-N2-C7-O8 -166°; N2-C7-C9-C10 178°; C7-C9-C10-C11 74° | 6.05 |
| 5 | C1-N2-C3-N4 -77°; N2-C3-N4-O5 177°; C1-N2-C7-O8 168°; N2-C7-C9-C10 -179°; C7-C9-C10-C11 94° | 6.33 |

NC(=O)[C@@H]1CSC[C@@H]2C[C@@H](NC(=O)[C@@H]3CCCCO3)CCC[C@@H]2O1:

| conformer | shape | energy above the lowest (kJ/mol) |
| --- | --- | --- |
| 1 | H25-N1-C2-O3 176°; N1-C2-C4-C5 124°; C9-C10-N11-C12 -77°; C10-N11-C12-O13 -1°; N11-C12-C14-C15 119°; C12 on C14 equatorial | 0.00 |
| 2 | H25-N1-C2-O3 0°; N1-C2-C4-C5 126°; C9-C10-N11-C12 -70°; C10-N11-C12-O13 -1°; N11-C12-C14-C15 138° | 12.29 |

C[C@@H](C[N+](=O)[O-])C(=O)O:

| conformer | shape | energy above the lowest (kJ/mol) |
| --- | --- | --- |
| 1 | C1-C2-C3-N4 -61°; C2-C3-N4-O5 118°; C1-C2-C7-O8 -120°; C2-C7-O9-H16 -180° | 0.00 |
| 2 | C1-C2-C3-N4 -62°; C2-C3-N4-O5 -52°; C1-C2-C7-O8 -119°; C2-C7-O9-H16 -180° | 0.03 |
| 3 | C1-C2-C3-N4 60°; C2-C3-N4-O5 36°; C1-C2-C7-O8 13°; C2-C7-O9-H16 -179° | 2.23 |
| 4 | C1-C2-C3-N4 -61°; C2-C3-N4-O5 117°; C1-C2-C7-O8 83°; C2-C7-O9-H16 177° | 6.05 |
| 5 | C1-C2-C3-N4 -173°; C2-C3-N4-O5 88°; C1-C2-C7-O8 -50°; C2-C7-O9-H16 178° | 6.66 |

CS(=O)(=O)CCCCCC(=O)O:

| conformer | shape | energy above the lowest (kJ/mol) |
| --- | --- | --- |
| 1 | C1-S2-C5-C6 -61°; S2-C5-C6-C7 -72°; C5-C6-C7-C8 -179°; C6-C7-C8-C9 -57°; C7-C8-C9-C10 -47° | 0.00 |
| 2 | C1-S2-C5-C6 170°; S2-C5-C6-C7 71°; C5-C6-C7-C8 176°; C6-C7-C8-C9 -178°; C7-C8-C9-C10 70° | 2.32 |
| 3 | C1-S2-C5-C6 -69°; S2-C5-C6-C7 179°; C5-C6-C7-C8 64°; C6-C7-C8-C9 179°; C7-C8-C9-C10 70° | 3.33 |
| 4 | C1-S2-C5-C6 -53°; S2-C5-C6-C7 -60°; C5-C6-C7-C8 -56°; C6-C7-C8-C9 -173°; C7-C8-C9-C10 70° | 3.78 |
| 5 | C1-S2-C5-C6 64°; S2-C5-C6-C7 172°; C5-C6-C7-C8 178°; C6-C7-C8-C9 -180°; C7-C8-C9-C10 178° | 3.84 |

NC(=O)[C@@H]1C[C@@H](CSc2cnoc2)[C@@H]2SCCC[C@@H]21:

| conformer | shape | energy above the lowest (kJ/mol) |
| --- | --- | --- |
| 1 | H20-N1-C2-O3 -6°; N1-C2-C4-C5 -160°; C5-C6-C7-S8 -68°; C6-C7-S8-C9 -61°; C7-S8-C9-C10 -69°; C6 on C14 axial; C4 on C19 equatorial | 0.00 |
| 2 | H20-N1-C2-O3 -4°; N1-C2-C4-C5 -164°; C5-C6-C7-S8 177°; C6-C7-S8-C9 66°; C7-S8-C9-C10 77°; C6 on C14 axial; C4 on C19 equatorial | 7.25 |
| 3 | H20-N1-C2-O3 0°; N1-C2-C4-C5 -163°; C5-C6-C7-S8 176°; C6-C7-S8-C9 66°; C7-S8-C9-C10 73°; C6 on C14 axial; C4 on C19 equatorial | 7.27 |
| 4 | H20-N1-C2-O3 -5°; N1-C2-C4-C5 -160°; C5-C6-C7-S8 -69°; C6-C7-S8-C9 -179°; C7-S8-C9-C10 71°; C6 on C14 axial; C4 on C19 equatorial | 7.49 |
| 5 | H20-N1-C2-O3 -10°; N1-C2-C4-C5 29°; C5-C6-C7-S8 177°; C6-C7-S8-C9 61°; C7-S8-C9-C10 92°; C6 on C14 equatorial; C4 on C19 axial | 11.25 |